# Computed geometry (gas phase, Å, at the energy minimum)

## CS(=O)(=O)/C=N/OC(=O)CCF, C5H8FNO4S

20
CS(=O)(=O)/C=N/OC(=O)CCF C5H8FNO4S
H 0.00 3.40 3.09
C 1.24 0.28 1.51
H -0.96 2.07 2.37
H 0.50 -1.35 -3.05
C -0.18 -1.73 -2.29
H 0.15 3.03 1.35
O 0.51 -0.67 -0.31
S 1.29 1.54 2.76
H 1.96 -0.53 1.62
O 2.54 2.22 2.60
H 0.31 -2.56 -1.79
C -0.03 2.62 2.33
O -1.28 0.23 -1.41
N 0.39 0.40 0.58
C -0.43 -0.61 -1.32
F -2.24 -2.83 -2.00
C -1.46 -2.18 -2.95
H -2.03 -1.33 -3.32
H -1.26 -2.88 -3.75
O 0.99 0.88 3.99

Rotational constants (GHz): 2.426, 0.281, 0.279

## CS(=O)(=O)/C=N\OC(=O)CCF, C5H8FNO4S

20
CS(=O)(=O)/C=N\OC(=O)CCF C5H8FNO4S
N -1.37 -1.16 -1.03
H 1.72 0.07 2.87
C 0.09 1.88 -1.35
S 0.51 0.45 -2.29
C 0.00 -1.09 2.33
O -0.55 -0.83 0.05
C 1.01 -0.01 2.05
H 0.53 -2.04 2.43
H -0.03 1.61 -0.30
H -0.82 2.32 -1.76
H 1.55 -0.17 1.12
H 0.93 2.56 -1.48
O 1.64 -0.18 -1.70
C -1.04 -1.30 1.25
O 0.50 0.80 -3.68
C -0.93 -0.61 -2.10
H -1.47 -0.81 -3.01
O -2.11 -1.80 1.40
H -0.53 -0.91 3.26
F 0.36 1.22 1.95

Rotational constants (GHz): 1.360, 0.560, 0.455

## COCC[C@@H](C)OC(=O)CN, C7H15NO3

26
COCC[C@@H](C)OC(=O)CN C7H15NO3
N 1.76 -1.46 1.72
C 2.34 -0.49 0.80
H 1.42 -0.98 2.54
C -1.18 -0.39 -1.34
C 1.39 0.50 0.16
H -0.36 2.12 -0.43
H -0.65 3.01 1.87
H -2.22 2.88 1.07
C -1.38 2.31 1.46
C -1.73 0.48 -0.23
H 2.83 -1.01 -0.02
C -0.76 1.48 0.36
O 1.57 1.00 -0.92
H 0.94 -2.86 -1.33
C 0.35 -2.09 -1.81
H 3.12 0.08 1.32
H -1.74 1.67 2.26
O 0.35 0.77 0.96
H 1.00 -1.42 -2.38
H 0.95 -1.87 1.28
H -0.37 -2.56 -2.50
H -0.61 0.22 -2.06
H -1.99 -0.88 -1.89
H -2.12 -0.16 0.56
H -2.58 1.04 -0.63
O -0.33 -1.38 -0.79

Rotational constants (GHz): 1.230, 1.007, 0.724

## O=P(O)(O)OC1CCCC1, C5H11O4P

21
O=P(O)(O)OC1CCCC1 C5H11O4P
H 1.53 0.62 -3.47
H -2.22 -0.24 -0.81
C -2.02 -0.30 0.26
H 0.77 -2.00 1.15
C -1.03 0.80 0.68
O 0.80 -0.15 -0.62
O 2.91 1.09 -0.56
H -0.17 -1.16 2.38
H -1.13 -2.21 -0.30
H -2.98 -0.18 0.77
O 0.88 2.25 -1.60
H 1.09 0.62 1.28
C -0.02 -1.28 1.30
H 3.30 1.96 -0.66
H -1.01 1.66 0.02
P 1.56 0.98 -1.39
H -1.25 1.15 1.69
C 0.32 0.08 0.73
C -1.34 -1.65 0.61
H -1.97 -2.28 1.24
O 1.98 0.23 -2.71

Rotational constants (GHz): 2.335, 0.738, 0.711